Conformers of CC(=O)C[C@H]1C(=O)NC(=O)[C@H]1Br (computed, isolated molecules, atoms numbered as in the SMILES, hydrogens last, ±0.004 eV)

| conformer | shape | relative energy (eV) |
| --- | --- | --- |
| 1 | C1-C2-C4-C5 170°; C2-C4-C5-C6 174° | 0.000 |
| 2 | C1-C2-C4-C5 -169°; C2-C4-C5-C6 -58° | 0.070 |
| 3 | C1-C2-C4-C5 -142°; C2-C4-C5-C6 75° | 0.075 |